Bond lengths and angles, computed (isolated molecules, atoms numbered as in the SMILES, hydrogens last):

**NC(=O)[C@H]1CC[C@@H]2CCC[C@H]2[C@H]1COc1ncn[nH]1**

| bond | length (Å) |
| --- | --- |
| N1-C2 | 1.358 |
| C2=O3 | 1.219 |
| C2-C4 | 1.530 |
| C4-C5 | 1.531 |
| C5-C6 | 1.527 |
| C6-C7 | 1.516 |
| C7-C8 | 1.529 |
| C8-C9 | 1.551 |
| C9-C10 | 1.544 |
| C10-C11 | 1.527 |
| C11-C12 | 1.532 |
| C12-C13 | 1.524 |
| C13-O14 | 1.446 |
| O14-C15 | 1.321 |
| C15:N16 | 1.317 |
| N16:C17 | 1.370 |
| C17:N18 | 1.312 |
| N18:N19 | 1.364 |
| C12-C4 | 1.544 |
| N19:C15 | 1.340 |
| C11-C7 | 1.527 |

| angle | value (degrees) |
| --- | --- |
| N1-C2-O3 | 121.8 |
| N1-C2-C4 | 117.3 |
| O3-C2-C4 | 120.7 |
| C2-C4-C5 | 110.4 |
| C2-C4-C12 | 116.7 |
| C5-C4-C12 | 112.5 |
| C4-C5-C6 | 111.4 |
| C5-C6-C7 | 110.2 |
| C6-C7-C8 | 117.6 |
| C6-C7-C11 | 111.7 |
| C8-C7-C11 | 102.5 |
| C7-C8-C9 | 105.1 |
| C8-C9-C10 | 105.8 |
| C9-C10-C11 | 103.3 |

**NC(=O)[C@H]1CC[C@H]2CCCN[C@H]2C1**

| bond | length (Å) |
| --- | --- |
| N1-C2 | 1.361 |
| C2=O3 | 1.216 |
| C2-C4 | 1.518 |
| C4-C5 | 1.536 |
| C5-C6 | 1.538 |
| C6-C7 | 1.524 |
| C7-C8 | 1.529 |
| C8-C9 | 1.524 |
| C9-C10 | 1.518 |
| C10-N11 | 1.456 |
| N11-C12 | 1.461 |
| C12-C13 | 1.538 |
| C13-C4 | 1.531 |
| C12-C7 | 1.536 |

| angle | value (degrees) |
| --- | --- |
| N1-C2-O3 | 121.9 |
| N1-C2-C4 | 115.4 |
| O3-C2-C4 | 122.7 |
| C2-C4-C5 | 110.8 |
| C2-C4-C13 | 108.7 |
| C5-C4-C13 | 110.0 |
| C4-C5-C6 | 112.0 |
| C5-C6-C7 | 110.2 |
| C6-C7-C8 | 115.1 |
| C6-C7-C12 | 108.5 |
| C8-C7-C12 | 111.3 |
| C7-C8-C9 | 113.0 |
| C8-C9-C10 | 109.2 |
| C9-C10-N11 | 108.3 |

**NC(=O)[C@H]1CC[C@@H]2CCCN[C@@H]2C1**

| bond | length (Å) |
| --- | --- |
| N1-C2 | 1.361 |
| C2=O3 | 1.217 |
| C2-C4 | 1.515 |
| C4-C5 | 1.532 |
| C5-C6 | 1.523 |
| C6-C7 | 1.527 |
| C7-C8 | 1.529 |
| C8-C9 | 1.526 |
| C9-C10 | 1.519 |
| C10-N11 | 1.459 |
| N11-C12 | 1.463 |
| C12-C13 | 1.522 |
| C13-C4 | 1.527 |
| C12-C7 | 1.532 |

| angle | value (degrees) |
| --- | --- |
| N1-C2-O3 | 121.9 |
| N1-C2-C4 | 115.6 |
| O3-C2-C4 | 122.5 |
| C2-C4-C5 | 109.1 |
| C2-C4-C13 | 109.8 |
| C5-C4-C13 | 110.0 |
| C4-C5-C6 | 110.7 |
| C5-C6-C7 | 111.4 |
| C6-C7-C8 | 112.6 |
| C6-C7-C12 | 111.2 |
| C8-C7-C12 | 109.8 |
| C7-C8-C9 | 112.0 |
| C8-C9-C10 | 110.1 |
| C9-C10-N11 | 109.3 |

**NC(=O)[C@H]1CC[C@H]2CCNC[C@H]2[C@@H]1/C=N\c1cncs1**

| bond | length (Å) |
| --- | --- |
| N1-C2 | 1.361 |
| C2=O3 | 1.217 |
| C2-C4 | 1.521 |
| C4-C5 | 1.532 |
| C5-C6 | 1.522 |
| C6-C7 | 1.526 |
| C7-C8 | 1.529 |
| C8-C9 | 1.520 |
| C9-N10 | 1.460 |
| N10-C11 | 1.459 |
| C11-C12 | 1.527 |
| C12-C13 | 1.542 |
| C13-C14 | 1.504 |
| C14=N15 | 1.277 |
| N15-C16 | 1.394 |
| C16:C17 | 1.372 |
| C17:N18 | 1.374 |
| N18:C19 | 1.301 |
| C19:S20 | 1.720 |
| C13-C4 | 1.539 |
| S20:C16 | 1.729 |
| C12-C7 | 1.536 |

| angle | value (degrees) |
| --- | --- |
| N1-C2-O3 | 122.1 |
| N1-C2-C4 | 116.9 |
| O3-C2-C4 | 120.8 |
| C2-C4-C5 | 108.4 |
| C2-C4-C13 | 115.6 |
| C5-C4-C13 | 111.0 |
| C4-C5-C6 | 110.8 |
| C5-C6-C7 | 112.3 |
| C6-C7-C8 | 112.9 |
| C6-C7-C12 | 111.2 |
| C8-C7-C12 | 111.0 |
| C7-C8-C9 | 110.7 |
| C8-C9-N10 | 109.1 |
| C9-N10-C11 | 111.3 |

**NC(=O)[C@H]1CC[C@H]2CCNC[C@@H]2[C@@H]1/C=N/c1cncs1**

| bond | length (Å) |
| --- | --- |
| N1-C2 | 1.361 |
| C2=O3 | 1.218 |
| C2-C4 | 1.526 |
| C4-C5 | 1.535 |
| C5-C6 | 1.523 |
| C6-C7 | 1.524 |
| C7-C8 | 1.526 |
| C8-C9 | 1.526 |
| C9-N10 | 1.460 |
| N10-C11 | 1.457 |
| C11-C12 | 1.530 |
| C12-C13 | 1.544 |
| C13-C14 | 1.498 |
| C14=N15 | 1.277 |
| N15-C16 | 1.386 |
| C16:C17 | 1.367 |
| C17:N18 | 1.370 |
| N18:C19 | 1.299 |
| C19:S20 | 1.725 |
| C13-C4 | 1.530 |
| S20:C16 | 1.744 |
| C12-C7 | 1.529 |

| angle | value (degrees) |
| --- | --- |
| N1-C2-O3 | 121.2 |
| N1-C2-C4 | 115.6 |
| O3-C2-C4 | 123.2 |
| C2-C4-C5 | 113.4 |
| C2-C4-C13 | 109.7 |
| C5-C4-C13 | 111.3 |
| C4-C5-C6 | 111.8 |
| C5-C6-C7 | 111.3 |
| C6-C7-C8 | 111.7 |
| C6-C7-C12 | 110.4 |
| C8-C7-C12 | 109.7 |
| C7-C8-C9 | 111.6 |
| C8-C9-N10 | 113.6 |
| C9-N10-C11 | 111.0 |

**NC(=O)[C@H]1CC[C@H]2CCNCC[C@H]21**

| bond | length (Å) |
| --- | --- |
| N1-C2 | 1.360 |
| C2=O3 | 1.219 |
| C2-C4 | 1.515 |
| C4-C5 | 1.536 |
| C5-C6 | 1.527 |
| C6-C7 | 1.541 |
| C7-C8 | 1.525 |
| C8-C9 | 1.530 |
| C9-N10 | 1.455 |
| N10-C11 | 1.454 |
| C11-C12 | 1.533 |
| C12-C13 | 1.524 |
| C13-C4 | 1.545 |
| C13-C7 | 1.559 |

| angle | value (degrees) |
| --- | --- |
| N1-C2-O3 | 121.4 |
| N1-C2-C4 | 115.2 |
| O3-C2-C4 | 123.3 |
| C2-C4-C5 | 110.1 |
| C2-C4-C13 | 113.0 |
| C5-C4-C13 | 103.0 |
| C4-C5-C6 | 103.7 |
| C5-C6-C7 | 105.7 |
| C6-C7-C8 | 111.5 |
| C6-C7-C13 | 105.5 |
| C8-C7-C13 | 116.7 |
| C7-C8-C9 | 114.8 |
| C8-C9-N10 | 117.8 |
| C9-N10-C11 | 115.9 |